Tautomeric equilibria, calculated (gas phase, 298.15 K, machine-learned potential, ±0.4 kcal/mol)

tautomer A,tautomer B,ΔH (A to B) (kcal/mol),ΔG (A to B) (kcal/mol)
C#Cc1cc(NN)ns1,C#Cc1cc(=NN)[nH]s1,19.4,18.4
C#Cc1cnsc1NC,C#CC1C=NSC1=NC,20.3,19.6
C#Cc1cnsc1NC,C#Cc1c[nH]sc1=NC,17.6,17.4
C#Cc1nc(O)n[nH]1,C#Cc1nc(=O)[nH][nH]1,9.5,9.5
C#Cc1nc(O)n[nH]1,C#Cc1n[nH]c(=O)[nH]1,-6.9,-7.1
C#Cc1nc(O)n[nH]1,C#Cc1n[nH]c(O)n1,-0.1,-0.2
C#Cc1nc(O)n[nH]1,C#Cc1nnc(O)[nH]1,5.6,5.5
C#Cc1nccnc1N,C#Cc1ncc[nH]c1=N,15.4,15.4